**Proton affinities (calculated, isolated molecules, 298.15 K, from a machine-learned potential, ±2 kJ/mol)**

CCOCC(C)(COCc1nncs1)c1ccnnc1C:

ion formed: atom; proton affinity (kJ/mol)
CCOCC(C)(COCc1nncs1)c1cc[nH+]nc1C: N; 980
CCOCC(C)(COCc1nncs1)c1ccn[nH+]c1C: N; 977
CCOCC(C)(COCc1n[nH+]cs1)c1ccnnc1C: N; 926
CCOCC(C)(COCc1[nH+]ncs1)c1ccnnc1C: N; 918
CCOCC(C)(C[OH+]Cc1nncs1)c1ccnnc1C: O; 868

CS(=O)(=O)c1cc(C#N)on1:

CS(=O)(=O)c1cc(C#N)o[nH+]1: N; 770
CS(=O)(=[OH+])c1cc(C#N)on1: O; 753
CS(=O)(=O)c1cc(C#[NH+])on1: N; 730

O=C1NC(c2ccc(F)cc2)C1C1CO1:

[OH+]=C1NC(c2ccc(F)cc2)C1C1CO1: O; 872
O=C1NC(c2ccc(F)cc2)C1C1C[OH+]1: O; 843

CC(=O)NC=Cc1nnsn1:

CC(=[OH+])NC=Cc1nnsn1: O; 880
CC(=O)NC=Cc1nsn[nH+]1: N; 866
CC(=O)NC=Cc1nns[nH+]1: N; 833
CC(=O)NC=Cc1n[nH+]sn1: N; 815

CC#CCC(OC)OC(C)=O:

CC#CCC(OC)OC(C)=[OH+]: O; 861